# Calculated electron affinities of radicals (gas phase, 298.15 K, ±0.02 eV)

{"radical": "CC(C)(C)c1ccc(C[NH])nn1", "anion": "CC(C)(C)c1ccc(C[NH-])nn1", "electron_affinity_ev": 1.287}
{"radical": "CC(C)(C)c1ccc(C[O])nn1", "anion": "CC(C)(C)c1ccc(C[O-])nn1", "electron_affinity_ev": 2.382}
{"radical": "CC(C)(C)c1ccc([NH])nn1", "anion": "CC(C)(C)c1ccc([NH-])nn1", "electron_affinity_ev": 2.230}
{"radical": "CC(C)(C)c1ccc([S])nn1", "anion": "CC(C)(C)c1ccc([S-])nn1", "electron_affinity_ev": 2.811}
{"radical": "CC(C)c1ccc(C([O])=O)nn1", "anion": "CC(C)c1ccc(C(=O)[O-])nn1", "electron_affinity_ev": 3.762}